Calculated conformers of CC(C)c1cncc2cc(OC(F)(F)F)cnc12 (gas phase, atoms numbered as in the SMILES, hydrogens last, ±0.1 kcal/mol)

conformer	shape	ΔE (kcal/mol)
1	C1-C2-C4-C5 -117°; C9-C10-O11-C12 0°; C10-O11-C12-F13 -180°	0.00
2	C1-C2-C4-C5 -62°; C9-C10-O11-C12 1°; C10-O11-C12-F13 -61°	0.09
3	C1-C2-C4-C5 102°; C9-C10-O11-C12 -170°; C10-O11-C12-F13 175°	0.66
4	C1-C2-C4-C5 -117°; C9-C10-O11-C12 180°; C10-O11-C12-F13 -61°	1.14